## Interaction energies, computed (isolated molecules, molecules kept rigid in the shapes that they have in contact, zero with the same shapes far apart, ±0.1 kcal/mol)

### O=C1C[C@@H]([SiH3])N1 and acetic acid, CC(=O)O, O···H

| distance (Å) | interaction energy (kcal/mol) |
| --- | --- |
| 1.33 | -3.2 |
| 1.53 | -10.8 |
| 1.73 | -12.4 |
| 1.93 | -11.5 |
| 2.13 | -9.9 |
| 2.43 | -7.5 |
| 2.73 | -5.5 |
| 3.23 | -3.4 |
| 3.73 | -2.2 |
| 4.73 | -1.0 |
| 5.73 | -0.5 |
| 7.73 | -0.2 |

### hydrogen fluoride, F and [SiH4], H···Si

| distance (Å) | interaction energy (kcal/mol) |
| --- | --- |
| 2.57 | -0.3 |
| 2.77 | -1.2 |
| 2.97 | -1.4 |
| 3.17 | -1.3 |
| 3.37 | -1.1 |
| 3.67 | -0.8 |
| 3.97 | -0.5 |
| 4.47 | -0.3 |
| 4.97 | -0.2 |
| 5.97 | -0.1 |
| 6.97 | 0.0 |
| 8.97 | 0.0 |

### cyanide, [C-]#N and fluoromethane, CF, N···C

| distance (Å) | interaction energy (kcal/mol) |
| --- | --- |
| 2.61 | -7.0 |
| 2.81 | -9.1 |
| 3.01 | -9.6 |
| 3.21 | -9.3 |
| 3.41 | -8.7 |
| 3.71 | -7.6 |
| 4.01 | -6.6 |
| 4.51 | -5.2 |
| 5.01 | -4.2 |
| 6.01 | -2.9 |
| 7.01 | -2.1 |
| 9.01 | -1.3 |

### C#CCC[SiH3] and trimethylamine, CN(C)C, Si···N

| distance (Å) | interaction energy (kcal/mol) |
| --- | --- |
| 2.62 | -3.1 |
| 2.82 | -5.2 |
| 3.02 | -5.7 |
| 3.22 | -5.4 |
| 3.42 | -4.8 |
| 3.72 | -3.7 |
| 4.02 | -2.8 |
| 4.52 | -1.7 |
| 5.02 | -1.0 |
| 6.02 | -0.4 |
| 7.02 | -0.2 |
| 9.02 | -0.1 |

### hydrogen cyanide, C#N and nitrogen, N#N, C···N

| distance (Å) | interaction energy (kcal/mol) |
| --- | --- |
| 3.17 | -0.3 |
| 3.37 | -1.1 |
| 3.57 | -1.2 |
| 3.77 | -1.1 |
| 3.97 | -1.0 |
| 4.27 | -0.7 |
| 4.57 | -0.5 |
| 5.07 | -0.3 |
| 5.57 | -0.2 |
| 6.57 | -0.1 |
| 7.57 | 0.0 |
| 9.57 | 0.0 |

### dimethyl disulfide, CSSC and hydrogen chloride, Cl, S···H

| distance (Å) | interaction energy (kcal/mol) |
| --- | --- |
| 1.94 | -2.2 |
| 2.14 | -4.6 |
| 2.34 | -5.1 |
| 2.54 | -4.8 |
| 2.74 | -4.2 |
| 3.04 | -3.2 |
| 3.34 | -2.3 |
| 3.84 | -1.3 |
| 4.34 | -0.7 |
| 5.34 | -0.2 |
| 6.34 | -0.1 |
| 8.34 | 0.0 |